**Conformers (computed, gas phase, atoms numbered as in the SMILES, hydrogens last, ±0.4 kJ/mol)**

**CCOc1cc(C(=O)O)ccc1N(O)B(O)O**

conformer: shape | ΔE (kJ/mol)
- 1: C1-C2-O3-C4 179°; C2-O3-C4-C5 2°; C5-C6-C7-O8 -179°; C6-C7-O9-H24 -180°; C11-C12-N13-O14 132°; hydrogen bond O16-H···O14 2.19 Å | 0.00
- 2: C1-C2-O3-C4 79°; C2-O3-C4-C5 2°; C5-C6-C7-O8 179°; C6-C7-O9-H24 -180°; C11-C12-N13-O14 -133°; hydrogen bond O17-H···O14 2.18 Å | 4.73
- 3: C1-C2-O3-C4 77°; C2-O3-C4-C5 5°; C5-C6-C7-O8 180°; C6-C7-O9-H24 180°; C11-C12-N13-O14 131°; hydrogen bond O16-H···O14 2.19 Å | 4.91
- 4: C1-C2-O3-C4 -176°; C2-O3-C4-C5 -8°; C5-C6-C7-O8 180°; C6-C7-O9-H24 -180°; C11-C12-N13-O14 22° | 13.03
- 5: C1-C2-O3-C4 179°; C2-O3-C4-C5 1°; C5-C6-C7-O8 0°; C6-C7-O9-H24 -180°; C11-C12-N13-O14 128° | 26.50

**N#C[C@@H](C[N+](=O)[O-])C1CCC1**

- 1: C2-C3-C4-N5 -177°; C3-C4-N5-O6 -123°; C2-C3-C8-C9 50° | 0.00
- 2: C2-C3-C4-N5 -173°; C3-C4-N5-O6 57°; C2-C3-C8-C9 166° | 2.02
- 3: C2-C3-C4-N5 -63°; C3-C4-N5-O6 144°; C2-C3-C8-C9 51° | 5.08
- 4: C2-C3-C4-N5 -175°; C3-C4-N5-O6 56°; C2-C3-C8-C9 52° | 5.55
- 5: C2-C3-C4-N5 -66°; C3-C4-N5-O6 -35°; C2-C3-C8-C9 169° | 5.64

**FC(F)(F)CNCBr**

- 1: F1-C2-C5-N6 65°; C2-C5-N6-C7 -167°; C5-N6-C7-Br8 -62° | 0.00
- 2: F1-C2-C5-N6 58°; C2-C5-N6-C7 -93°; C5-N6-C7-Br8 -65° | 1.49
- 3: F1-C2-C5-N6 46°; C2-C5-N6-C7 85°; C5-N6-C7-Br8 -83° | 14.51

**CC(C)([C@@H](C=O)C(F)(F)F)[C@@]1(O)CO[C@@H](O)S1**

- 1: C1-C2-C4-C5 163°; C2-C4-C5-O6 -117°; C2-C4-C7-F8 170°; C1-C2-C11-O12 175°; C2-C11-O12-H26 172° | 0.00
- 2: C1-C2-C4-C5 -76°; C2-C4-C5-O6 -117°; C2-C4-C7-F8 170°; C1-C2-C11-O12 56°; C2-C11-O12-H26 177° | 0.08
- 3: C1-C2-C4-C5 -32°; C2-C4-C5-O6 -104°; C2-C4-C7-F8 70°; C1-C2-C11-O12 -57°; C2-C11-O12-H26 179° | 3.21
- 4: C1-C2-C4-C5 -77°; C2-C4-C5-O6 -93°; C2-C4-C7-F8 174°; C1-C2-C11-O12 172°; C2-C11-O12-H26 -83°; hydrogen bond O12-H···O6 2.02 Å | 6.00
- 5: C1-C2-C4-C5 168°; C2-C4-C5-O6 -80°; C2-C4-C7-F8 54°; C1-C2-C11-O12 169°; C2-C11-O12-H26 -173° | 6.19

**CC(C)([C@@H](C=O)C(F)(F)F)[C@@]1(O)CO[C@H](O)S1**

- 1: C1-C2-C4-C5 168°; C2-C4-C5-O6 -80°; C2-C4-C7-F8 -69°; C1-C2-C11-O12 169°; C2-C11-O12-H26 -178° | 0.00
- 2: C1-C2-C4-C5 153°; C2-C4-C5-O6 -88°; C2-C4-C7-F8 -71°; C1-C2-C11-O12 -62°; C2-C11-O12-H26 -75°; hydrogen bond O12-H···O6 1.92 Å | 0.63
- 3: C1-C2-C4-C5 -41°; C2-C4-C5-O6 74°; C2-C4-C7-F8 72°; C1-C2-C11-O12 71°; C2-C11-O12-H26 -162° | 1.90
- 4: C1-C2-C4-C5 -48°; C2-C4-C5-O6 -94°; C2-C4-C7-F8 -45°; C1-C2-C11-O12 -172°; C2-C11-O12-H26 -179° | 2.68
- 5: C1-C2-C4-C5 -78°; C2-C4-C5-O6 -116°; C2-C4-C7-F8 -72°; C1-C2-C11-O12 57°; C2-C11-O12-H26 177° | 4.07

**CN(C)[C@@H]1C[C@@H](C(=O)NC2(Br)CNC2)NC[C@@H]1Cl**

- 1: C1-N2-C4-C5 176°; C5-C6-C7-O8 -22°; C6-C7-N9-C10 -170°; C7-N9-C10-Br11 78°; N2 on C4 equatorial; C7 on C6 axial; Cl18 on C17 axial; hydrogen bond N9-H···N15 2.15 Å | 0.00
- 2: C1-N2-C4-C5 -86°; C5-C6-C7-O8 -22°; C6-C7-N9-C10 -171°; C7-N9-C10-Br11 79°; N2 on C4 equatorial; C7 on C6 axial; Cl18 on C17 axial | 4.72
- 3: C1-N2-C4-C5 175°; C5-C6-C7-O8 5°; C6-C7-N9-C10 18°; C7-N9-C10-Br11 59°; N2 on C4 equatorial; C7 on C6 axial; Cl18 on C17 axial | 31.13
- 4: C1-N2-C4-C5 -179°; C5-C6-C7-O8 -34°; C6-C7-N9-C10 175°; C7-N9-C10-Br11 -179°; N2 on C4 axial; C7 on C6 equatorial; Cl18 on C17 equatorial | 32.64